A distorted molecule: calculated positions (Å), relaxed positions (Å), forces (kcal/mol/Å, ±0.2) and work on the way back, half of force times distance (kcal/mol); atoms in the order of the SMILES, hydrogens last

CC(=O)[C@H]1C[C@H]1/C=C/CC#N:

22
positions, relaxed positions, forces, work
C -1.289 0.559 -3.058 -1.289 0.559 -3.058 -1.0 0.6 -0.1 0.0
C -0.672 1.070 -1.785 -0.672 1.070 -1.785 1.3 -0.5 -0.6 0.0
O -1.303 1.726 -0.981 -1.303 1.726 -0.981 -0.4 0.2 0.5 0.0
C 0.756 0.714 -1.565 0.756 0.714 -1.565 1.5 -0.4 -1.1 0.0
C 1.557 1.514 -0.578 1.557 1.514 -0.578 1.6 -0.1 -1.3 0.0
C 1.175 0.117 -0.212 1.175 0.117 -0.212 -24.2 12.4 11.5 0.0
C 0.124 -0.073 0.859 0.184 -0.134 0.847 102.4 -118.1 -7.2 6.7
C 0.202 -1.223 1.615 0.202 -1.223 1.615 -17.6 45.9 -17.1 0.0
C -0.808 -1.472 2.699 -0.808 -1.472 2.699 -0.5 -3.4 1.4 0.0
C -0.174 -1.665 4.006 -0.174 -1.665 4.006 1.1 -0.6 3.5 0.0
N 0.343 -1.827 5.028 0.343 -1.827 5.028 -1.0 0.4 -2.4 0.0
H -1.192 -0.526 -3.107 -1.192 -0.526 -3.107 0.1 -0.2 0.1 0.0
H -2.336 0.844 -3.102 -2.336 0.844 -3.102 0.5 -0.2 -0.1 0.0
H -0.756 0.970 -3.916 -0.756 0.970 -3.916 0.0 0.0 0.1 0.0
H 1.272 0.302 -2.420 1.272 0.302 -2.420 0.1 0.4 -0.2 0.0
H 2.589 1.718 -0.818 2.589 1.718 -0.818 0.1 0.4 -0.5 0.0
H 1.011 2.305 -0.086 1.011 2.305 -0.086 0.3 0.2 0.1 0.0
H 1.951 -0.631 -0.295 1.951 -0.631 -0.295 -3.8 -1.3 4.3 0.0
H -0.578 0.622 0.995 -0.578 0.622 0.995 -60.4 59.5 12.2 0.0
H 0.964 -1.982 1.477 0.964 -1.982 1.477 0.1 5.0 -3.6 0.0
H -1.395 -2.367 2.485 -1.395 -2.367 2.485 -0.1 0.2 0.4 0.0
H -1.501 -0.634 2.769 -1.501 -0.634 2.769 -0.1 -0.3 0.2 0.0

Sum of the work: 6.7 kcal/mol. Energy above the relaxed shape: 6.4 kcal/mol